# Computed bond strengths of CCC(=O)C=[N+]=[N-] (isolated molecules, 298.15 K, ±0.4 kcal/mol)

bond: radicals formed | bond dissociation enthalpy (kcal/mol)
C-C: [CH2]C + [N-]=[N+]=C[C]=O | 83.4
C-C: [CH3] + [CH2]C(=O)C=[N+]=[N-] | 85.0
C-C: CC[C]=O + [CH]=[N+]=[N-] | 88.7
C-H: C[CH]C(=O)C=[N+]=[N-] + [H] | 91.7
C-H: [CH2]CC(=O)C=[N+]=[N-] + [H] | 101.7
C-H: CCC(=O)[C]=[N+]=[N-] + [H] | 105.1